Conformers, computed (isolated molecules, atoms numbered as in the SMILES, hydrogens last, ±0.004 eV)

**O=C(CCF)O/N=C/Cc1ccccc1**

| conformer | shape | relative energy (eV) |
| --- | --- | --- |
| 1 | O1-C2-C3-C4 1°; C2-C3-C4-F5 179°; O1-C2-O6-N7 180°; C2-O6-N7-C8 178°; N7-C8-C9-C10 -119° | 0.000 |
| 2 | O1-C2-C3-C4 3°; C2-C3-C4-F5 -179°; O1-C2-O6-N7 4°; C2-O6-N7-C8 -173°; N7-C8-C9-C10 -114° | 0.002 |
| 3 | O1-C2-C3-C4 -2°; C2-C3-C4-F5 180°; O1-C2-O6-N7 -1°; C2-O6-N7-C8 177°; N7-C8-C9-C10 -116° | 0.002 |
| 4 | O1-C2-C3-C4 -33°; C2-C3-C4-F5 -71°; O1-C2-O6-N7 -6°; C2-O6-N7-C8 168°; N7-C8-C9-C10 115° | 0.002 |
| 5 | O1-C2-C3-C4 1°; C2-C3-C4-F5 -180°; O1-C2-O6-N7 2°; C2-O6-N7-C8 -178°; N7-C8-C9-C10 -117° | 0.003 |

**O=C(CCF)O/N=C\Cc1ccccc1**

| conformer | shape | relative energy (eV) |
| --- | --- | --- |
| 1 | O1-C2-C3-C4 -1°; C2-C3-C4-F5 180°; O1-C2-O6-N7 -179°; C2-O6-N7-C8 178°; N7-C8-C9-C10 -94° | 0.000 |
| 2 | O1-C2-C3-C4 -3°; C2-C3-C4-F5 180°; O1-C2-O6-N7 -179°; C2-O6-N7-C8 -178°; N7-C8-C9-C10 -100° | 0.001 |
| 3 | O1-C2-C3-C4 -13°; C2-C3-C4-F5 -74°; O1-C2-O6-N7 -175°; C2-O6-N7-C8 -180°; N7-C8-C9-C10 -95° | 0.027 |
| 4 | O1-C2-C3-C4 -10°; C2-C3-C4-F5 -74°; O1-C2-O6-N7 -178°; C2-O6-N7-C8 -176°; N7-C8-C9-C10 91° | 0.030 |
| 5 | O1-C2-C3-C4 -1°; C2-C3-C4-F5 -180°; O1-C2-O6-N7 1°; C2-O6-N7-C8 -177°; N7-C8-C9-C10 -113° | 0.045 |